Bonds broken and formed (computed, gas phase, 298.15 K, bond dissociation enthalpies in kJ/mol, ±2 kJ/mol):

C#CC1CC(=O)NC1=O + CCl (chloromethane) -> C (methane) + C#CC1(Cl)CC(=O)NC1=O
Broken: H-C in C#CC1CC(=O)NC1=O 345.8, C-Cl in CCl (chloromethane) 349.7
Formed: H-C in C (methane) 438.0, C-Cl in C#CC1(Cl)CC(=O)NC1=O 256.9
ΔH = 695.5 - 694.9 = 0.6 kJ/mol